Geometry (computed, gas phase, Å, at the energy minimum)

**N#CC[C@@H](O)[C@H](O)c1ccc(N)cc1, C10H12N2O2**

26
C10H12N2O2
N 2.80 -2.62 0.63
C 2.26 -1.79 1.23
C 1.54 -0.73 1.94
C 1.77 0.65 1.33
O 3.11 1.00 1.59
C 1.48 0.69 -0.17
O 1.80 2.04 -0.53
C 0.06 0.33 -0.49
C -0.99 1.20 -0.20
C -2.31 0.84 -0.44
C -2.61 -0.41 -0.98
N -3.94 -0.80 -1.16
C -1.57 -1.29 -1.27
C -0.25 -0.92 -1.03
H 0.48 -0.97 1.93
H 1.89 -0.71 2.97
H 1.08 1.34 1.82
H 3.30 1.77 1.03
H 2.16 -0.00 -0.66
H 1.69 2.12 -1.48
H -0.77 2.18 0.20
H -3.11 1.53 -0.21
H -4.58 -0.04 -1.29
H -4.07 -1.52 -1.85
H -1.78 -2.27 -1.68
H 0.55 -1.62 -1.25

Rotational constants (GHz): 1.196, 0.433, 0.360

**N#Cc1ccc(C[C@@](O)(C#N)C=O)cc1, C11H8N2O2**

23
C11H8N2O2
N -1.32 3.19 -4.13
C -1.06 2.62 -3.15
C -0.73 1.92 -1.94
C -1.74 1.29 -1.21
C -1.41 0.62 -0.04
C -0.09 0.56 0.41
C 0.26 -0.20 1.66
C 0.84 -1.59 1.33
O 2.07 -1.47 0.69
C 0.98 -2.35 2.60
N 1.04 -2.94 3.59
C -0.13 -2.38 0.46
O 0.22 -2.81 -0.61
C 0.91 1.20 -0.33
C 0.59 1.88 -1.50
H -2.76 1.34 -1.55
H -2.19 0.14 0.53
H -0.63 -0.33 2.28
H 1.01 0.32 2.24
H 2.00 -2.00 -0.12
H -1.15 -2.54 0.86
H 1.93 1.16 0.01
H 1.36 2.37 -2.07

Rotational constants (GHz): 1.658, 0.297, 0.293